**Calculated conformers (isolated molecules, atoms numbered as in the SMILES, hydrogens last, ±0.1 kcal/mol)**

CN(C)[C@H]1C[C@@H]2CCOCC[C@@H]2C1:

| conformer | shape | energy above the lowest (kcal/mol) |
| --- | --- | --- |
| 1 | C1-N2-C4-C5 -176° | 0.00 |
| 2 | C1-N2-C4-C5 65° | 1.32 |
| 3 | C1-N2-C4-C5 62° | 1.50 |
| 4 | C1-N2-C4-C5 64° | 2.35 |
| 5 | C1-N2-C4-C5 -64° | 2.91 |

CN(C)[C@H]1C[C@H]2COC[C@]2(Cl)N1CCO:

| conformer | shape | energy above the lowest (kcal/mol) |
| --- | --- | --- |
| 1 | C1-N2-C4-C5 -49°; C10-N12-C13-C14 -143°; N12-C13-C14-O15 -67°; C13-C14-O15-H34 -3°; hydrogen bond O15-H···N2 1.90 Å | 0.00 |
| 2 | C1-N2-C4-C5 -46°; C10-N12-C13-C14 -140°; N12-C13-C14-O15 57°; C13-C14-O15-H34 -45° | 1.48 |
| 3 | C1-N2-C4-C5 -49°; C10-N12-C13-C14 -74°; N12-C13-C14-O15 -57°; C13-C14-O15-H34 44° | 1.55 |
| 4 | C1-N2-C4-C5 160°; C10-N12-C13-C14 81°; N12-C13-C14-O15 -66°; C13-C14-O15-H34 72° | 3.03 |
| 5 | C1-N2-C4-C5 75°; C10-N12-C13-C14 178°; N12-C13-C14-O15 -55°; C13-C14-O15-H34 74°; hydrogen bond O15-H···N2 2.01 Å | 3.22 |

CN(C)[C@H]1C[C@@H]2COC[C@]2(Cl)N1CCO:

| conformer | shape | energy above the lowest (kcal/mol) |
| --- | --- | --- |
| 1 | C1-N2-C4-C5 75°; C10-N12-C13-C14 107°; N12-C13-C14-O15 73°; C13-C14-O15-H34 -60°; hydrogen bond O15-H···N2 1.85 Å | 0.00 |
| 2 | C1-N2-C4-C5 73°; C10-N12-C13-C14 -114°; N12-C13-C14-O15 63°; C13-C14-O15-H34 -53°; hydrogen bond O15-H···O8 2.03 Å | 0.97 |
| 3 | C1-N2-C4-C5 77°; C10-N12-C13-C14 157°; N12-C13-C14-O15 -61°; C13-C14-O15-H34 72°; hydrogen bond O15-H···N2 1.92 Å | 2.10 |
| 4 | C1-N2-C4-C5 72°; C10-N12-C13-C14 -102°; N12-C13-C14-O15 180°; C13-C14-O15-H34 180° | 5.52 |
| 5 | C1-N2-C4-C5 -59°; C10-N12-C13-C14 63°; N12-C13-C14-O15 58°; C13-C14-O15-H34 -75° | 6.07 |

CN(C)[C@H]1C[C@@H]2COC[C@@]2(Cl)N1CCO:

| conformer | shape | energy above the lowest (kcal/mol) |
| --- | --- | --- |
| 1 | C1-N2-C4-C5 -55°; C10-N12-C13-C14 152°; N12-C13-C14-O15 73°; C13-C14-O15-H34 -59°; hydrogen bond O15-H···N2 1.85 Å | 0.00 |
| 2 | C1-N2-C4-C5 -52°; C10-N12-C13-C14 71°; N12-C13-C14-O15 58°; C13-C14-O15-H34 -37° | 2.78 |
| 3 | C1-N2-C4-C5 -62°; C10-N12-C13-C14 78°; N12-C13-C14-O15 57°; C13-C14-O15-H34 -44° | 4.20 |
| 4 | C1-N2-C4-C5 -56°; C10-N12-C13-C14 57°; N12-C13-C14-O15 59°; C13-C14-O15-H34 175° | 4.40 |